Reaction enthalpies from bond strengths, calculated (isolated molecules, 298.15 K, bond dissociation enthalpies in kJ/mol, from a machine-learned potential, ±2 kJ/mol)

CC#CC#CCC(=O)O + ClCl → CC#CCl + O=C(O)CC#CCl: ΔH 5.0 kJ/mol
  broken: C-C in CC#CC#CCC(=O)O 683.0, Cl-Cl in ClCl 242.0
  formed: C-Cl in CC#CCl 458.8, C-Cl in O=C(O)CC#CCl 461.2